Reaction enthalpies from bond strengths, calculated (gas phase, 298.15 K, bond dissociation enthalpies in kcal/mol, machine-learned potential, ±0.5 kcal/mol)

CS(=O)(=O)C1CCC1F + hydrogen chloride (Cl) → CS(=O)(=O)C1(Cl)CCC1F + hydrogen ([H][H]): ΔH 18.0 kcal/mol
  broken: C-H in CS(=O)(=O)C1CCC1F 102.6, Cl-H in hydrogen chloride (Cl) 103.0
  formed: C-Cl in CS(=O)(=O)C1(Cl)CCC1F 83.5, H-H in hydrogen ([H][H]) 104.1

methylsulfinylcyclobutane (CS(=O)C1CCC1) + hydrogen peroxide (OO) → water (O) + CS(=O)C1CCC1O: ΔH -66.3 kcal/mol
  broken: H-C in methylsulfinylcyclobutane (CS(=O)C1CCC1) 100.1, O-O in hydrogen peroxide (OO) 50.1
  formed: H-O in water (O) 118.6, C-O in CS(=O)C1CCC1O 97.9